## Calculated reaction enthalpies from bond strengths (gas phase, 298.15 K, bond dissociation enthalpies in kJ/mol, from a machine-learned potential, ±2 kJ/mol)

CC(=O)OCCC(Cc1ccccc1)CC(C)C + water, O → CC(=O)OCCC(O)CC(C)C + toluene, Cc1ccccc1: ΔH 38.4 kJ/mol
  broken: C-C in CC(=O)OCCC(Cc1ccccc1)CC(C)C 317.9, O-H in water, O 496.4
  formed: C-O in CC(=O)OCCC(O)CC(C)C 401.2, C-H in toluene, Cc1ccccc1 374.7

NCCC(Cl)C(F)F + methane, C → CCCN + FC(F)CCl: ΔH 30.6 kJ/mol
  broken: C-C in NCCC(Cl)C(F)F 382.6, C-H in methane, C 438.0
  formed: C-C in CCCN 375.2, C-H in FC(F)CCl 414.8

NC=CCCl + bromine, BrBr → hydrogen bromide, Br + NC=CC(Cl)Br: ΔH -35.0 kJ/mol
  broken: H-C in NC=CCCl 348.7, Br-Br in bromine, BrBr 192.5
  formed: H-Br in hydrogen bromide, Br 364.7, C-Br in NC=CC(Cl)Br 211.5